# Electron affinities of radicals (computed, isolated molecules, 298.15 K, machine-learned potential, ±1.9 kJ/mol)

| radical | anion | electron affinity (kJ/mol) |
| --- | --- | --- |
| CC(N)(C#N)C[NH] | CC(N)(C#N)C[NH-] | 154.5 |
| CC([NH])(C#N)C1CCC1 | CC([NH-])(C#N)C1CCC1 | 166.7 |
| CC([NH])(C#N)C1CC1 | CC([NH-])(C#N)C1CC1 | 171.7 |
| CC([NH])(C#N)CN | CC([NH-])(C#N)CN | 180.1 |
| CC([NH])(C#N)CO | CC([NH-])(C#N)CO | 216.2 |
| CC([NH])(C#N)CCO | CC([NH-])(C#N)CCO | 223.6 |
| CC(N)(C#N)CC[O] | CC(N)(C#N)CC[O-] | 252.5 |
| CC(N)(C#N)C[O] | CC(N)(C#N)C[O-] | 264.3 |